# Computed conformers (gas phase, atoms numbered as in the SMILES, hydrogens last, ±0.4 kJ/mol)

## C=C(C)C/C(O)=C\CC#N

conformer	shape	ΔE (kJ/mol)
1	C1-C2-C4-C5 -106°; C2-C4-C5-O6 53°; C4-C5-O6-H18 -17°; C5-C7-C8-C9 72°	0.00
2	C1-C2-C4-C5 108°; C2-C4-C5-O6 -52°; C4-C5-O6-H18 15°; C5-C7-C8-C9 107°	3.60
3	C1-C2-C4-C5 125°; C2-C4-C5-O6 104°; C4-C5-O6-H18 -177°; C5-C7-C8-C9 116°	5.63
4	C1-C2-C4-C5 -112°; C2-C4-C5-O6 77°; C4-C5-O6-H18 -175°; C5-C7-C8-C9 111°	5.82
5	C1-C2-C4-C5 6°; C2-C4-C5-O6 94°; C4-C5-O6-H18 -178°; C5-C7-C8-C9 -113°	6.23

## C=C(C)C/C(O)=C/CCl

conformer	shape	ΔE (kJ/mol)
1	C1-C2-C4-C5 -109°; C2-C4-C5-O6 53°; C4-C5-O6-H17 -15°; C5-C7-C8-Cl9 -114°	0.00
2	C1-C2-C4-C5 107°; C2-C4-C5-O6 -52°; C4-C5-O6-H17 13°; C5-C7-C8-Cl9 -109°	1.24
3	C1-C2-C4-C5 -118°; C2-C4-C5-O6 63°; C4-C5-O6-H17 162°; C5-C7-C8-Cl9 63°	6.30
4	C1-C2-C4-C5 17°; C2-C4-C5-O6 60°; C4-C5-O6-H17 -24°; C5-C7-C8-Cl9 -114°	6.79
5	C1-C2-C4-C5 15°; C2-C4-C5-O6 60°; C4-C5-O6-H17 -21°; C5-C7-C8-Cl9 109°	7.60